**Conformers (computed, gas phase, atoms numbered as in the SMILES, hydrogens last, from a machine-learned potential, ±0.4 kJ/mol)**

**C(=N\c1nccc2csnc12)/c1ccccc1**

| conformer | shape | ΔE (kJ/mol) |
| --- | --- | --- |
| 1 | C1-N2-C3-N4 -38°; N2-C1-C12-C13 1° | 0.00 |
| 2 | C1-N2-C3-N4 129°; N2-C1-C12-C13 -1° | 6.34 |

**Cc1ccc([C@@H](N)C(=O)NCCC#N)cc1**

| conformer | shape | ΔE (kJ/mol) |
| --- | --- | --- |
| 1 | C4-C5-C6-N7 135°; C5-C6-N7-H23 -42°; C5-C6-C8-O9 76°; C6-C8-N10-C11 168°; C8-N10-C11-C12 -72° | 0.00 |
| 2 | C4-C5-C6-N7 -33°; C5-C6-N7-H23 166°; C5-C6-C8-O9 -165°; C6-C8-N10-C11 172°; C8-N10-C11-C12 -74° | 5.25 |
| 3 | C4-C5-C6-N7 111°; C5-C6-N7-H23 -82°; C5-C6-C8-O9 49°; C6-C8-N10-C11 174°; C8-N10-C11-C12 -66°; hydrogen bond N10-H···N7 2.12 Å | 6.38 |
| 4 | C4-C5-C6-N7 -24°; C5-C6-N7-H23 -50°; C5-C6-C8-O9 81°; C6-C8-N10-C11 173°; C8-N10-C11-C12 -72° | 6.39 |
| 5 | C4-C5-C6-N7 -31°; C5-C6-N7-H23 -164°; C5-C6-C8-O9 79°; C6-C8-N10-C11 173°; C8-N10-C11-C12 75° | 8.35 |

**CS[C@@H]1C[C@H]1C(F)(F)F**

| conformer | shape | ΔE (kJ/mol) |
| --- | --- | --- |
| 1 | C1-S2-C3-C4 146°; C4-C5-C6-F7 34° | 0.00 |
| 2 | C1-S2-C3-C4 -76°; C4-C5-C6-F7 32° | 2.11 |

**CC(=O)[C@@]1(Cl)C[C@@H](F)[C@H](C=O)C1**

| conformer | shape | ΔE (kJ/mol) |
| --- | --- | --- |
| 1 | C1-C2-C4-Cl5 -70°; C7-C9-C10-O11 -2° | 0.00 |
| 2 | C1-C2-C4-Cl5 -54°; C7-C9-C10-O11 -119° | 2.64 |
| 3 | C1-C2-C4-Cl5 -51°; C7-C9-C10-O11 11° | 3.67 |
| 4 | C1-C2-C4-Cl5 60°; C7-C9-C10-O11 -139° | 3.72 |
| 5 | C1-C2-C4-Cl5 67°; C7-C9-C10-O11 12° | 5.80 |

**CC(=O)[C@@]1(Cl)C[C@H](F)[C@@H](C=O)C1**

| conformer | shape | ΔE (kJ/mol) |
| --- | --- | --- |
| 1 | C1-C2-C4-Cl5 56°; C7-C9-C10-O11 131° | 0.00 |
| 2 | C1-C2-C4-Cl5 50°; C7-C9-C10-O11 133° | 0.29 |
| 3 | C1-C2-C4-Cl5 -49°; C7-C9-C10-O11 -6° | 2.54 |
| 4 | C1-C2-C4-Cl5 65°; C7-C9-C10-O11 122° | 6.98 |

**CC(=O)[C@]1(Cl)C[C@@H](C=O)[C@@H](F)C1**

| conformer | shape | ΔE (kJ/mol) |
| --- | --- | --- |
| 1 | C1-C2-C4-Cl5 38°; C6-C7-C8-O9 -7° | 0.00 |
| 2 | C1-C2-C4-Cl5 -46°; C6-C7-C8-O9 -137° | 6.01 |